## Conformers, calculated (gas phase, atoms numbered as in the SMILES, hydrogens last, ±0.4 kJ/mol)

### O=[N+]([O-])c1ccc(BCCl)cc1

conformer: shape | relative energy (kJ/mol)
1: O1-N2-C4-C5 -2°; C6-C7-B8-C9 173°; C7-B8-C9-Cl10 92° | 0.0
2: O1-N2-C4-C5 179°; C6-C7-B8-C9 -179°; C7-B8-C9-Cl10 179° | 5.1

### OB(O)BCOc1ccccc1

1: H13-O1-B2-O3 179°; O1-B2-O3-H14 179°; O1-B2-B4-C5 -178°; B2-B4-C5-O6 0°; B4-C5-O6-C7 -179° | 0.0
2: H13-O1-B2-O3 177°; O1-B2-O3-H14 -3°; O1-B2-B4-C5 -120°; B2-B4-C5-O6 179°; B4-C5-O6-C7 178° | 6.3
3: H13-O1-B2-O3 177°; O1-B2-O3-H14 -2°; O1-B2-B4-C5 -108°; B2-B4-C5-O6 -166°; B4-C5-O6-C7 62° | 6.7
4: H13-O1-B2-O3 176°; O1-B2-O3-H14 -3°; O1-B2-B4-C5 -122°; B2-B4-C5-O6 171°; B4-C5-O6-C7 -64° | 7.2

### OB(O)CBC(F)F

1: H9-O1-B2-O3 -178°; O1-B2-O3-H10 0°; O1-B2-C4-B5 -66°; B2-C4-B5-C6 83°; C4-B5-C6-F7 -132° | 0.0
2: H9-O1-B2-O3 -180°; O1-B2-O3-H10 -179°; O1-B2-C4-B5 109°; B2-C4-B5-C6 81°; C4-B5-C6-F7 110° | 10.2
3: H9-O1-B2-O3 -1°; O1-B2-O3-H10 -180°; O1-B2-C4-B5 59°; B2-C4-B5-C6 -87°; C4-B5-C6-F7 156° | 10.7
4: H9-O1-B2-O3 0°; O1-B2-O3-H10 3°; O1-B2-C4-B5 147°; B2-C4-B5-C6 84°; C4-B5-C6-F7 134° | 20.3

### OB(O)CBCl

1: H7-O1-B2-O3 0°; O1-B2-O3-H8 -176°; O1-B2-C4-B5 123°; B2-C4-B5-Cl6 75° | 0.0
2: H7-O1-B2-O3 -179°; O1-B2-O3-H8 0°; O1-B2-C4-B5 -74°; B2-C4-B5-Cl6 -101° | 6.1
3: H7-O1-B2-O3 -179°; O1-B2-O3-H8 -177°; O1-B2-C4-B5 123°; B2-C4-B5-Cl6 76° | 9.7

### OB(O)CBF

1: H7-O1-B2-O3 177°; O1-B2-O3-H8 0°; O1-B2-C4-B5 50°; B2-C4-B5-F6 -65° | 0.0
2: H7-O1-B2-O3 0°; O1-B2-O3-H8 0°; O1-B2-C4-B5 84°; B2-C4-B5-F6 103° | 14.5
3: H7-O1-B2-O3 2°; O1-B2-O3-H8 -2°; O1-B2-C4-B5 89°; B2-C4-B5-F6 5° | 19.2

### OB(O)CBS

1: H7-O1-B2-O3 176°; O1-B2-O3-H8 0°; O1-B2-C4-B5 54°; B2-C4-B5-S6 -89°; C4-B5-S6-H12 172° | 0.0
2: H7-O1-B2-O3 177°; O1-B2-O3-H8 180°; O1-B2-C4-B5 78°; B2-C4-B5-S6 -99°; C4-B5-S6-H12 -5° | 11.9
3: H7-O1-B2-O3 0°; O1-B2-O3-H8 -1°; O1-B2-C4-B5 87°; B2-C4-B5-S6 82°; C4-B5-S6-H12 2° | 12.3
4: H7-O1-B2-O3 0°; O1-B2-O3-H8 1°; O1-B2-C4-B5 -85°; B2-C4-B5-S6 -87°; C4-B5-S6-H12 -2° | 12.3
5: H7-O1-B2-O3 0°; O1-B2-O3-H8 0°; O1-B2-C4-B5 85°; B2-C4-B5-S6 94°; C4-B5-S6-H12 2° | 12.4